# Bond dissociation enthalpies (computed, gas phase, 298.15 K, machine-learned potential, ±0.4 kcal/mol)

## CSCC(=O)CSC

| bond | radicals formed | bond dissociation enthalpy (kcal/mol) |
| --- | --- | --- |
| C-H | [CH2]SCC(=O)CSC + hydrogen atom ([H]) | 94.6 |
| C-H | CS[CH]C(=O)CSC + hydrogen atom ([H]) | 84.6 |
| C-C | [CH2]SC + CSC[C]=O | 77.9 |
| C-S | methyl radical ([CH3]) + CSCC(=O)C[S] | 73.7 |
| C-S | C[S] + [CH2]C(=O)CSC | 67.9 |

## CNS(=O)(=O)CCN

| bond | radicals formed | bond dissociation enthalpy (kcal/mol) |
| --- | --- | --- |
| C-H | CNS(=O)(=O)[CH]CN + hydrogen atom ([H]) | 101.3 |
| N-H | C[N]S(=O)(=O)CCN + hydrogen atom ([H]) | 100.4 |
| N-H | CNS(=O)(=O)CC[NH] + hydrogen atom ([H]) | 99.8 |
| C-H | [CH2]NS(=O)(=O)CCN + hydrogen atom ([H]) | 95.0 |
| C-H | CNS(=O)(=O)C[CH]N + hydrogen atom ([H]) | 91.3 |
| C-N | methyl radical ([CH3]) + [NH]S(=O)(=O)CCN | 88.5 |
| C-N | [CH2]CS(=O)(=O)NC + amino radical ([NH2]) | 87.0 |
| C-C | [CH2]S(=O)(=O)NC + [CH2]N | 86.9 |
| C-S | CN[S](=O)=O + [CH2]CN | 76.2 |
| N-S | C[NH] + NCC[S](=O)=O | 75.3 |

## PCCCl

| bond | radicals formed | bond dissociation enthalpy (kcal/mol) |
| --- | --- | --- |
| C-H | P[CH]CCl + hydrogen atom ([H]) | 96.8 |
| C-H | PC[CH]Cl + hydrogen atom ([H]) | 96.5 |
| C-C | [CH2]P + [CH2]Cl | 84.9 |
| C-Cl | [CH2]CP + chlorine atom ([Cl]) | 83.4 |
| P-H | [PH]CCCl + hydrogen atom ([H]) | 82.3 |
| C-P | [PH2] + [CH2]CCl | 70.9 |

## O=C=CCC=O

| bond | radicals formed | bond dissociation enthalpy (kcal/mol) |
| --- | --- | --- |
| C-H | O=C=[C]CC=O + hydrogen atom ([H]) | 101.8 |
| C-H | O=[C]CC=C=O + hydrogen atom ([H]) | 89.2 |
| C-C | [CH]=C=O + [CH2]C=O | 84.4 |
| C-H | O=C=C[CH]C=O + hydrogen atom ([H]) | 77.7 |
| C-C | [CH2]C=C=O + formyl radical ([CH]=O) | 71.4 |

## O=C1C=CC=CC1F

| bond | radicals formed | bond dissociation enthalpy (kcal/mol) |
| --- | --- | --- |
| C-H | O=C1[C]=CC=CC1F + hydrogen atom ([H]) | 113.9 |
| C-H | O=C1C=C[C]=CC1F + hydrogen atom ([H]) | 112.6 |
| C-H | O=C1C=CC=[C]C1F + hydrogen atom ([H]) | 112.2 |
| C-H | O=C1C=[C]C=CC1F + hydrogen atom ([H]) | 110.6 |
| C-F | O=C1[CH]C=CC=C1 + fluorine atom ([F]) | 76.4 |
| C-H | O=C1C=CC=C[C]1F + hydrogen atom ([H]) | 64.5 |

## OC1CN1

| bond | radicals formed | bond dissociation enthalpy (kcal/mol) |
| --- | --- | --- |
| C-O | hydroxyl radical ([OH]) + [CH]1CN1 | 104.1 |
| C-H | OC1[CH]N1 + hydrogen atom ([H]) | 103.8 |
| C-H | O[C]1CN1 + hydrogen atom ([H]) | 102.9 |
| N-H | OC1C[N]1 + hydrogen atom ([H]) | 97.0 |
| O-H | [O]C1CN1 + hydrogen atom ([H]) | 93.3 |